Distorted molecules, computed positions (Å) and forces (eV/Å, ±0.009). Atoms in the order of the SMILES, hydrogens last

# CC(=O)/N=C/C=C/OC(C)=O

Energy above the relaxed shape: 1.218 eV

Positions:
C1 4.002 0.032 -2.477
C2 2.776 -0.731 -2.077
O3 2.323 -1.660 -2.704
N4 2.229 -0.296 -0.839
C5 0.951 -0.343 -0.766
C6 0.249 0.014 0.445
C7 -1.085 -0.035 0.469
O8 -1.760 0.292 1.610
C9 -3.132 0.202 1.567
C10 -3.707 0.595 2.888
O11 -3.662 -0.100 0.710
H12 3.810 1.102 -2.423
H13 4.796 -0.185 -1.764
H14 4.312 -0.255 -3.476
H15 0.355 -0.661 -1.625
H16 0.822 0.310 1.311
H17 -1.701 -0.324 -0.370
H18 -4.785 0.494 2.856
H19 -3.431 1.624 3.111
H20 -3.288 -0.035 3.671

Forces:
C1 0.023 0.020 -0.012
C2 -0.033 -0.004 0.069
O3 0.005 -0.011 -0.032
N4 0.024 -0.001 -0.042
C5 -0.006 0.002 0.057
C6 0.102 -0.035 -0.147
C7 -0.204 0.098 0.341
O8 1.552 0.178 0.309
C9 8.523 5.289 15.096
C10 0.239 0.206 0.586
O11 -10.172 -5.736 -16.235
H12 -0.002 0.001 -0.005
H13 -0.001 -0.002 0.005
H14 -0.003 -0.005 -0.003
H15 -0.003 0.006 -0.003
H16 -0.011 0.003 0.011
H17 0.038 -0.017 -0.058
H18 -0.011 -0.009 -0.021
H19 -0.025 -0.021 0.047
H20 -0.033 0.037 0.033

# C=C[C@H](OC/C=C/[S@](C)=O)c1cccs1

Energy above the relaxed shape: 2.027 eV

Positions:
C1 -0.051 2.779 -1.273
C2 -0.901 1.853 -1.214
C3 -0.787 0.678 -0.052
O4 -0.913 -0.485 -0.808
C5 -0.491 -1.529 0.030
C6 1.024 -1.771 0.094
C7 1.838 -1.082 -0.724
S8 3.553 -1.397 -0.526
C9 3.802 -1.991 -2.156
O10 3.721 -2.558 0.449
C11 -1.881 0.977 0.924
C12 -1.713 1.332 2.249
C13 -2.942 1.400 2.995
C14 -3.960 0.992 2.177
S15 -3.507 0.544 0.615
H16 -0.152 3.510 -2.052
H17 0.885 2.774 -0.774
H18 -1.796 1.819 -1.796
H19 0.128 0.827 0.394
H20 -0.919 -2.387 -0.334
H21 -0.960 -1.407 1.004
H22 1.376 -2.485 0.702
H23 1.523 -0.390 -1.404
H24 3.249 -2.806 -2.282
H25 4.813 -2.173 -2.229
H26 3.536 -1.176 -2.925
H27 -0.695 1.653 2.663
H28 -3.021 1.688 4.127
H29 -5.039 0.787 2.588

Forces:
C1 2.871 3.134 -1.588
C2 -2.431 -4.973 3.137
C3 -2.964 4.059 -4.172
O4 0.536 -0.450 0.873
C5 1.124 0.153 0.696
C6 -2.298 3.713 -3.014
C7 0.269 -2.608 2.719
S8 0.454 -0.363 1.769
C9 0.271 4.408 -1.033
O10 -0.367 1.285 -1.471
C11 0.611 -1.198 1.121
C12 1.356 1.137 0.467
C13 0.728 0.251 1.100
C14 -3.177 -0.544 2.380
S15 -0.026 0.131 -0.320
H16 0.022 0.535 -0.096
H17 0.479 0.075 0.751
H18 -0.426 -0.111 -0.275
H19 2.216 -0.073 1.087
H20 -1.008 -2.238 -1.059
H21 0.350 0.127 0.441
H22 1.327 -2.426 2.302
H23 -0.712 1.842 -1.648
H24 -2.259 -3.412 -0.678
H25 2.188 -0.593 -0.327
H26 0.262 -1.150 1.271
H27 -1.611 -0.648 -0.642
H28 0.048 -0.632 -2.549
H29 2.170 0.568 -1.241